## Conformers, computed (gas phase, atoms numbered as in the SMILES, hydrogens last, machine-learned potential, ±0.4 kJ/mol)

### O=C(O)c1nsc(C(=O)NC2(OC(F)(F)F)CCNCC2)n1

{"conformer": "1", "shape": "O1-C2-O3-H23 0°; O1-C2-C4-N5 -177°; S6-C7-C8-O9 1°; C7-C8-N10-C11 172°; C8-N10-C11-O12 -63°; N10 on C11 axial; O12 on C11 equatorial", "delta_e_kj_per_mol": 0.0}
{"conformer": "2", "shape": "O1-C2-O3-H23 -180°; O1-C2-C4-N5 179°; S6-C7-C8-O9 -1°; C7-C8-N10-C11 -171°; C8-N10-C11-O12 67°; N10 on C11 axial; O12 on C11 equatorial; hydrogen bond O3-H···N5 2.10 Å", "delta_e_kj_per_mol": 4.1}
{"conformer": "3", "shape": "O1-C2-O3-H23 -180°; O1-C2-C4-N5 180°; S6-C7-C8-O9 1°; C7-C8-N10-C11 -180°; C8-N10-C11-O12 -174°; N10 on C11 equatorial; O12 on C11 axial; hydrogen bond O3-H···N5 2.10 Å", "delta_e_kj_per_mol": 6.0}
{"conformer": "4", "shape": "O1-C2-O3-H23 180°; O1-C2-C4-N5 0°; S6-C7-C8-O9 0°; C7-C8-N10-C11 171°; C8-N10-C11-O12 -64°; N10 on C11 axial; O12 on C11 equatorial; hydrogen bond O3-H···N22 2.09 Å", "delta_e_kj_per_mol": 6.5}
{"conformer": "5", "shape": "O1-C2-O3-H23 0°; O1-C2-C4-N5 1°; S6-C7-C8-O9 1°; C7-C8-N10-C11 -178°; C8-N10-C11-O12 175°; N10 on C11 equatorial; O12 on C11 axial", "delta_e_kj_per_mol": 9.8}

### CCCOC(=O)[C@H](C)N

{"conformer": "1", "shape": "C1-C2-C3-O4 63°; C2-C3-O4-C5 -176°; C3-O4-C5-O6 -2°; O4-C5-C7-C8 -76°; C5-C7-N9-H21 53°", "delta_e_kj_per_mol": 0.0}
{"conformer": "2", "shape": "C1-C2-C3-O4 -59°; C2-C3-O4-C5 -81°; C3-O4-C5-O6 -2°; O4-C5-C7-C8 -75°; C5-C7-N9-H21 53°", "delta_e_kj_per_mol": 0.2}
{"conformer": "3", "shape": "C1-C2-C3-O4 -176°; C2-C3-O4-C5 -82°; C3-O4-C5-O6 -2°; O4-C5-C7-C8 -76°; C5-C7-N9-H21 -61°", "delta_e_kj_per_mol": 0.3}
{"conformer": "4", "shape": "C1-C2-C3-O4 180°; C2-C3-O4-C5 -179°; C3-O4-C5-O6 -2°; O4-C5-C7-C8 -76°; C5-C7-N9-H21 55°", "delta_e_kj_per_mol": 0.8}
{"conformer": "5", "shape": "C1-C2-C3-O4 60°; C2-C3-O4-C5 84°; C3-O4-C5-O6 0°; O4-C5-C7-C8 -75°; C5-C7-N9-H21 55°", "delta_e_kj_per_mol": 1.1}